**Conformers, calculated (isolated molecules, atoms numbered as in the SMILES, hydrogens last, ±0.004 eV)**

CNc1cnc(C(=O)c2ccncn2)cc1N:

| conformer | shape | ΔE (eV) |
| --- | --- | --- |
| 1 | C1-N2-C3-C4 9°; N5-C6-C7-O8 156°; C6-C7-C9-C10 135°; C15-C16-N17-H27 141° | 0.000 |
| 2 | C1-N2-C3-C4 9°; N5-C6-C7-O8 -175°; C6-C7-C9-C10 52°; C15-C16-N17-H27 13° | 0.024 |
| 3 | C1-N2-C3-C4 104°; N5-C6-C7-O8 152°; C6-C7-C9-C10 138°; C15-C16-N17-H27 22° | 0.072 |
| 4 | C1-N2-C3-C4 105°; N5-C6-C7-O8 -154°; C6-C7-C9-C10 -137°; C15-C16-N17-H27 155° | 0.074 |
| 5 | C1-N2-C3-C4 105°; N5-C6-C7-O8 -174°; C6-C7-C9-C10 51°; C15-C16-N17-H27 155° | 0.104 |

CC(=O)Nc1cc(N)c(C#N)o1:

| conformer | shape | ΔE (eV) |
| --- | --- | --- |
| 1 | C1-C2-N4-C5 179°; C2-N4-C5-C6 1°; C6-C7-N8-H18 -164° | 0.000 |
| 2 | C1-C2-N4-C5 1°; C2-N4-C5-C6 1°; C6-C7-N8-H18 -34° | 0.145 |
| 3 | C1-C2-N4-C5 -1°; C2-N4-C5-C6 -179°; C6-C7-N8-H18 0° | 0.211 |
| 4 | C1-C2-N4-C5 178°; C2-N4-C5-C6 -180°; C6-C7-N8-H18 35° | 0.296 |

C[Si](C)(C)[C@@H]1C[C@@H](CN[C@@H]2COCCSC2)[C@@H]2CCOC[C@@H]2O1:

| conformer | shape | ΔE (eV) |
| --- | --- | --- |
| 1 | C1-Si2-C5-C6 176°; C6-C7-C8-N9 -66°; C7-C8-N9-C10 -170°; C8-N9-C10-C11 -57° | 0.000 |
| 2 | C1-Si2-C5-C6 -64°; C6-C7-C8-N9 -179°; C7-C8-N9-C10 -176°; C8-N9-C10-C11 -59° | 0.011 |
| 3 | C1-Si2-C5-C6 64°; C6-C7-C8-N9 -157°; C7-C8-N9-C10 178°; C8-N9-C10-C11 -156° | 0.137 |
| 4 | C1-Si2-C5-C6 -55°; C6-C7-C8-N9 66°; C7-C8-N9-C10 -171°; C8-N9-C10-C11 -63° | 0.141 |
| 5 | C1-Si2-C5-C6 -174°; C6-C7-C8-N9 -57°; C7-C8-N9-C10 -173°; C8-N9-C10-C11 78° | 0.155 |